# Geometry, calculated (gas phase, Å, at the energy minimum)

45
C13H24ClF3N2O2
H 2.02 -0.84 -0.38
C 0.58 -1.48 -1.81
C 0.17 -0.19 0.44
C -1.20 -0.75 0.86
C 1.60 1.31 1.74
H 3.36 0.69 0.64
C -0.84 -1.99 -2.01
O 1.36 -2.56 -2.36
C 2.62 1.50 0.62
H 1.58 1.09 3.88
H 0.98 -2.14 0.16
H 0.14 2.61 0.78
H -3.13 0.88 1.74
H -0.16 2.30 2.50
H 1.13 3.40 2.00
H 0.03 0.72 -0.13
N -3.99 1.65 -0.07
H -2.66 0.82 -1.65
Cl 0.88 -0.02 -2.83
C 2.69 -2.69 -2.14
C -2.38 -0.19 0.05
H -4.84 1.12 0.09
C 1.00 -1.19 -0.37
H 2.98 0.37 3.09
C -2.88 1.10 0.70
H 3.15 2.44 0.76
C -1.96 -0.98 -2.25
H -1.18 -1.84 0.80
H -0.82 -2.64 -2.89
N -2.00 0.13 -1.32
H -3.20 -0.92 0.07
C 2.31 1.22 3.08
F 2.96 -3.20 -0.93
H 2.15 1.52 -0.36
O 0.91 0.06 1.64
F 3.14 -3.55 -3.04
H -2.07 1.83 0.69
H -1.07 -2.63 -1.16
H 2.88 2.13 3.28
H -2.90 -1.55 -2.26
C 0.61 2.47 1.75
H -4.19 2.60 0.21
H -1.34 -0.51 1.91
F 3.37 -1.56 -2.25
H -1.82 -0.55 -3.24
SMILES: CC(C)(C)O[C@@H]1C[C@@H](CN)NCC[C@](Cl)(OC(F)(F)F)C1

45
C13H24ClF3N2O2
O -1.20 1.55 -2.33
H -0.52 -0.06 3.16
H -0.33 1.41 0.32
H 3.11 -0.14 2.40
C 2.20 0.01 2.98
C -0.20 -2.77 0.64
C -1.04 -1.95 -0.33
C 0.04 0.42 0.03
C -1.27 2.84 -1.97
H -0.36 -3.08 -1.87
H -1.41 -2.14 -3.52
H -1.57 -0.47 1.08
F -0.23 3.25 -1.24
H 1.07 2.73 1.17
Cl 1.09 1.89 -3.63
H -1.64 -3.37 1.96
C -1.19 -0.49 0.06
H 0.79 -2.31 0.73
H -0.18 -3.18 2.64
C -1.16 -1.42 -2.74
C 0.82 0.59 -1.27
H 0.62 -0.78 -3.73
H 2.70 2.04 1.26
H 1.53 1.40 -1.10
H -2.11 -1.00 -2.40
H 0.08 1.44 3.89
C 1.19 0.80 2.16
H -2.06 -2.37 -0.31
N -0.82 -2.78 1.97
C -0.32 -0.34 -3.41
C -0.11 0.93 2.95
F -1.37 3.65 -3.02
C 0.04 0.88 -2.56
F -2.37 3.00 -1.24
N -0.45 -2.09 -1.66
C 1.76 2.16 1.79
O 1.01 -0.01 0.98
H -0.83 0.03 -4.29
H -0.07 -3.77 0.22
H 1.40 -0.32 -1.45
H 2.45 0.54 3.89
H 1.94 2.74 2.70
H -0.86 1.51 2.40
H -1.96 -0.02 -0.56
H 1.79 -0.97 3.23
SMILES: CC(C)(C)O[C@@H]1C[C@H](CN)NCC[C@@](Cl)(OC(F)(F)F)C1

42
C13H19BrF6O3
H -0.38 -0.44 2.06
H -1.06 1.95 2.11
H -1.61 -0.09 -1.47
H -0.74 3.36 -2.60
F 0.91 1.02 3.62
H -0.63 -4.36 0.61
F -2.89 3.33 -0.91
H -0.01 -0.24 -2.19
Br -0.27 4.14 0.16
F 0.65 3.11 3.26
F -3.06 1.28 -0.31
O 0.90 1.75 1.51
C -0.92 2.30 -0.00
H 2.11 -1.64 -1.29
H -1.82 -0.16 1.10
C -0.75 0.04 1.16
H 0.79 -5.00 -0.22
H -1.92 2.05 -2.74
C -2.46 2.44 -0.02
H 1.01 -0.39 0.02
H 1.97 -1.77 1.30
H -0.53 -4.27 -1.15
H 2.26 -3.51 1.23
C -0.50 1.53 1.28
H -0.30 1.85 -3.42
C -0.87 2.28 -2.59
C -0.32 1.66 -1.31
C 1.63 -2.62 -1.32
H 1.07 -2.71 -2.25
H 1.31 2.72 -1.15
F -2.92 2.83 1.17
C 1.48 -2.74 1.19
C 1.24 2.01 2.78
C 0.72 -2.85 -0.12
H 0.81 -2.90 2.03
C -0.07 -0.55 -0.07
H 2.42 -3.38 -1.33
O 1.09 1.79 -1.28
O -0.38 -1.92 -0.14
C -0.56 0.14 -1.33
F 2.55 2.18 2.83
C 0.04 -4.21 -0.23
SMILES: CC(C)(C)O[C@@H]1C[C@@H](OC(F)(F)F)[C@](Br)(C(F)(F)F)[C@@](C)(O)C1

42
C13H19BrF6O3
O 1.88 -0.72 -0.41
C 1.04 -1.67 0.23
C 0.86 -1.24 1.74
H 1.05 -3.83 0.57
H 2.65 -3.13 0.32
H -1.63 1.10 1.17
H -0.31 -0.22 -3.52
C -1.05 1.32 -2.21
C -1.20 0.10 1.09
H -3.10 1.26 -1.47
O -0.02 0.54 3.13
H 0.10 3.11 -1.93
H -0.94 -2.41 -0.13
C -1.07 -0.28 -0.37
H -0.10 -1.79 -1.55
C 0.31 1.81 3.40
H -1.84 -0.60 1.62
H 1.55 -3.29 -1.05
H 2.79 -0.88 -0.13
H 0.82 0.82 1.24
C -2.37 1.98 -1.83
H -0.44 2.85 -3.59
H -2.07 -0.44 -0.78
F -0.37 2.70 2.67
C 1.61 -3.07 0.02
F 2.86 -2.36 2.43
F 1.61 2.06 3.19
O -0.41 0.77 -1.05
C -0.31 -1.60 -0.50
C 0.16 0.13 1.76
C -1.26 0.25 -3.27
F 3.00 -0.25 2.02
C 2.19 -1.20 2.52
H -1.95 -0.53 -2.94
H -1.67 0.70 -4.17
C -0.07 2.36 -2.70
H -2.81 2.48 -2.70
F 2.04 -0.95 3.81
H 0.89 1.89 -2.93
Br -0.23 -2.56 2.69
F 0.05 2.04 4.68
H -2.21 2.73 -1.06
SMILES: CC(C)(C)O[C@@H]1C[C@@H](OC(F)(F)F)[C@](Br)(C(F)(F)F)[C@](C)(O)C1

42
C13H19BrF6O3
H -2.56 -0.03 1.58
H 0.81 -0.46 -3.70
H -3.90 1.08 1.85
F 3.66 -2.19 -1.80
C 2.14 -0.89 -0.47
F 3.90 -2.33 0.32
H 0.05 0.27 2.04
C 0.56 0.36 1.09
H 1.22 1.23 1.14
H -2.30 1.47 2.49
H -3.93 3.36 0.71
C -2.83 1.03 1.65
F 0.91 -1.64 3.50
H -2.99 1.74 -1.73
H -4.31 1.25 -0.67
C 1.41 -0.88 0.88
H 0.91 1.42 -1.45
H 0.49 -2.60 -1.76
H -0.48 0.61 -2.17
H -1.16 -0.26 -0.01
H -2.60 3.80 -0.38
O -1.09 1.81 0.14
O 2.36 -0.95 1.96
C -0.44 0.56 -0.03
F 3.04 -1.78 3.83
C -2.87 3.25 0.53
C 1.06 -0.73 -1.61
C 1.62 -0.73 -3.02
H 0.78 -1.78 0.90
H -2.98 0.14 -0.98
C 0.26 0.55 -1.38
O 0.10 -1.78 -1.47
Br 3.42 0.58 -0.53
C -3.24 1.19 -0.83
F 2.21 -3.26 -0.62
C 3.00 -2.17 -0.64
C 2.10 -1.86 2.91
F 2.05 -3.11 2.44
H -2.32 3.68 1.36
H 2.00 -1.71 -3.31
H 2.43 -0.01 -3.14
C -2.50 1.78 0.37
SMILES: CC(C)(C)O[C@@H]1C[C@H](OC(F)(F)F)[C@@](Br)(C(F)(F)F)[C@@](C)(O)C1

44
C14H26N2OS
H -3.09 -1.29 -2.93
H 0.76 -2.34 -4.52
H -0.44 -3.59 -4.15
H -1.25 -0.04 -5.05
C -0.27 2.06 4.71
C 0.11 3.91 3.05
H 2.54 1.12 2.84
C 1.16 -2.44 -0.84
C -0.31 -2.56 -4.50
H -1.17 4.01 4.76
H -1.05 1.63 4.08
C 1.55 1.56 2.98
H 1.29 -1.37 -2.75
C 0.65 -1.42 -1.86
H 0.97 0.29 4.59
C 0.65 -0.12 -1.06
H -0.68 -2.48 -5.52
H 1.67 0.28 -1.02
H -1.44 0.51 -3.38
H -0.65 3.50 2.38
H -2.96 -1.89 -4.59
H -2.68 -2.98 -3.22
H 2.23 -2.28 -0.69
N 1.15 0.09 1.32
O -0.67 -1.79 -2.22
H -0.79 -0.21 0.60
H 0.88 -2.38 1.34
S 1.73 3.30 2.53
C 1.06 1.37 4.41
H -0.54 1.85 5.75
C -1.07 -1.61 -3.58
N 0.60 0.93 2.05
H 0.99 -3.46 -1.17
H 1.84 1.74 5.08
C -0.88 -0.16 -4.03
H 0.16 0.13 -4.02
H 0.55 4.01 5.14
C 0.38 -2.06 0.42
H 0.00 0.64 -1.49
C 0.23 -0.53 0.36
C -0.21 3.56 4.49
H 0.15 4.99 2.89
C -2.55 -1.96 -3.58
H -0.60 -2.52 0.40
SMILES: CC(C)(C)O[C@@H]1CC[C@@H](/N=N/[C@@H]2CCCCS2)C1